Enthalpies of homolysis, calculated (gas phase, 298.15 K, some bonds left out, machine-learned potential, ±0.5 kcal/mol)

**O=C(CC(F)F)ON=CC(F)F**

| bond | radicals formed | enthalpy of homolysis (kcal/mol) |
| --- | --- | --- |
| N-O | [O]C(=O)CC(F)F + [N]=CC(F)F | 53.1 |
| C-O | O=[C]CC(F)F + [O]N=CC(F)F | 73.3 |
| C-C | [CH2]C(=O)ON=CC(F)F + F[CH]F | 89.8 |
| C-H | O=C(CC(F)F)ON=C[C](F)F + hydrogen atom, [H] | 91.6 |
| C-C | O=[C]ON=CC(F)F + [CH2]C(F)F | 92.5 |
| C-C | [CH]=NOC(=O)CC(F)F + F[CH]F | 96.9 |
| C-H | O=C([CH]C(F)F)ON=CC(F)F + hydrogen atom, [H] | 98.4 |
| C-H | O=C(C[C](F)F)ON=CC(F)F + hydrogen atom, [H] | 103.1 |
| C-F | O=C(CC(F)F)ON=C[CH]F + fluorine atom, [F] | 105.7 |
| C-H | O=C(CC(F)F)ON=[C]C(F)F + hydrogen atom, [H] | 107.3 |
| C-F | O=C(C[CH]F)ON=CC(F)F + fluorine atom, [F] | 120.9 |

**O=C(CC(F)F)ON=C[SiH3]**

| bond | radicals formed | enthalpy of homolysis (kcal/mol) |
| --- | --- | --- |
| N-O | [O]C(=O)CC(F)F + [N]=C[SiH3] | 49.3 |
| C-O | O=[C]CC(F)F + [O]N=C[SiH3] | 71.2 |
| C-C | [CH2]C(=O)ON=C[SiH3] + F[CH]F | 90.2 |
| Si-H | O=C(CC(F)F)ON=C[SiH2] + hydrogen atom, [H] | 90.5 |
| C-Si | [CH]=NOC(=O)CC(F)F + [SiH3] | 90.6 |
| C-C | O=[C]ON=C[SiH3] + [CH2]C(F)F | 91.3 |
| C-H | O=C([CH]C(F)F)ON=C[SiH3] + hydrogen atom, [H] | 98.3 |
| C-H | O=C(C[C](F)F)ON=C[SiH3] + hydrogen atom, [H] | 102.9 |
| C-F | O=C(C[CH]F)ON=C[SiH3] + fluorine atom, [F] | 120.8 |

**O=C(CC(F)F)ON=Cc1ccc(F)cc1**

| bond | radicals formed | enthalpy of homolysis (kcal/mol) |
| --- | --- | --- |
| N-O | [O]C(=O)CC(F)F + [N]=Cc1ccc(F)cc1 | 54.0 |
| C-O | O=[C]CC(F)F + [O]N=Cc1ccc(F)cc1 | 73.3 |
| C-C | [CH2]C(=O)ON=Cc1ccc(F)cc1 + F[CH]F | 90.3 |
| C-C | O=[C]ON=Cc1ccc(F)cc1 + [CH2]C(F)F | 92.2 |
| C-H | O=C([CH]C(F)F)ON=Cc1ccc(F)cc1 + hydrogen atom, [H] | 98.2 |
| C-H | O=C(C[C](F)F)ON=Cc1ccc(F)cc1 + hydrogen atom, [H] | 103.0 |
| C-C | [CH]=NOC(=O)CC(F)F + Fc1cc[c]cc1 | 113.5 |
| C-H | O=C(CC(F)F)ON=Cc1[c]cc(F)cc1 + hydrogen atom, [H] | 113.6 |
| C-H | O=C(CC(F)F)ON=Cc1c[c]c(F)cc1 + hydrogen atom, [H] | 115.5 |
| C-F | O=C(C[CH]F)ON=Cc1ccc(F)cc1 + fluorine atom, [F] | 121.1 |
| C-F | O=C(CC(F)F)ON=Cc1cc[c]cc1 + fluorine atom, [F] | 126.7 |

**O=C(CC1CCC1)ON=CO**

| bond | radicals formed | enthalpy of homolysis (kcal/mol) |
| --- | --- | --- |
| N-O | [O]C(=O)CC1CCC1 + [N]=CO | 56.1 |
| C-O | O=[C]CC1CCC1 + [O]N=CO | 81.9 |
| C-C | [CH2]C(=O)ON=CO + [CH]1CCC1 | 87.4 |
| C-C | O=[C]ON=CO + [CH2]C1CCC1 | 92.3 |
| O-H | [O]C=NOC(=O)CC1CCC1 + hydrogen atom, [H] | 92.6 |
| C-H | O=C([CH]C1CCC1)ON=CO + hydrogen atom, [H] | 93.5 |
| C-H | O=C(C[C]1CCC1)ON=CO + hydrogen atom, [H] | 99.8 |
| C-H | O=C(CC1C[CH]C1)ON=CO + hydrogen atom, [H] | 100.1 |
| C-H | O=C(CC1[CH]CC1)ON=CO + hydrogen atom, [H] | 100.6 |
| C-O | [CH]=NOC(=O)CC1CCC1 + hydroxyl radical, [OH] | 111.6 |
| C-H | O=C(CC1CCC1)ON=[C]O + hydrogen atom, [H] | 112.6 |

**O=C(CC1CCC1)ON=Cc1ccc(F)cc1**

| bond | radicals formed | enthalpy of homolysis (kcal/mol) |
| --- | --- | --- |
| N-O | [O]C(=O)CC1CCC1 + [N]=Cc1ccc(F)cc1 | 52.1 |
| C-O | O=[C]CC1CCC1 + [O]N=Cc1ccc(F)cc1 | 72.2 |
| C-C | [CH2]C(=O)ON=Cc1ccc(F)cc1 + [CH]1CCC1 | 87.2 |
| C-C | O=[C]ON=Cc1ccc(F)cc1 + [CH2]C1CCC1 | 91.2 |
| C-H | O=C([CH]C1CCC1)ON=Cc1ccc(F)cc1 + hydrogen atom, [H] | 93.2 |
| C-H | O=C(C[C]1CCC1)ON=Cc1ccc(F)cc1 + hydrogen atom, [H] | 98.7 |
| C-H | O=C(CC1C[CH]C1)ON=Cc1ccc(F)cc1 + hydrogen atom, [H] | 100.0 |
| C-H | O=C(CC1[CH]CC1)ON=Cc1ccc(F)cc1 + hydrogen atom, [H] | 100.6 |
| C-H | O=C(CC1CCC1)ON=[C]c1ccc(F)cc1 + hydrogen atom, [H] | 104.1 |
| C-C | [CH]=NOC(=O)CC1CCC1 + Fc1cc[c]cc1 | 113.1 |
| C-H | O=C(CC1CCC1)ON=Cc1[c]cc(F)cc1 + hydrogen atom, [H] | 113.4 |
| C-H | O=C(CC1CCC1)ON=Cc1c[c]c(F)cc1 + hydrogen atom, [H] | 115.3 |
| C-F | O=C(CC1CCC1)ON=Cc1cc[c]cc1 + fluorine atom, [F] | 126.7 |

**O=C(CC1CO1)ON=CBr**

| bond | radicals formed | enthalpy of homolysis (kcal/mol) |
| --- | --- | --- |
| N-O | [O]C(=O)CC1CO1 + [N]=CBr | 50.2 |
| C-O | O=[C]CC1CO1 + [O]N=CBr | 73.8 |
| C-Br | [CH]=NOC(=O)CC1CO1 + bromine atom, [Br] | 74.4 |
| C-C | O=[C]ON=CBr + [CH2]C1CO1 | 89.6 |
| C-C | [CH2]C(=O)ON=CBr + [CH]1CO1 | 91.6 |
| C-H | O=C([CH]C1CO1)ON=CBr + hydrogen atom, [H] | 92.5 |
| C-H | O=C(C[C]1CO1)ON=CBr + hydrogen atom, [H] | 103.0 |
| C-H | O=C(CC1[CH]O1)ON=CBr + hydrogen atom, [H] | 103.9 |
| C-H | O=C(CC1CO1)ON=[C]Br + hydrogen atom, [H] | 106.1 |

**O=C(CC1CO1)ON=CC(F)F**

| bond | radicals formed | enthalpy of homolysis (kcal/mol) |
| --- | --- | --- |
| N-O | [O]C(=O)CC1CO1 + [N]=CC(F)F | 52.3 |
| C-O | O=[C]CC1CO1 + [O]N=CC(F)F | 72.8 |
| C-C | O=[C]ON=CC(F)F + [CH2]C1CO1 | 89.4 |
| C-C | [CH2]C(=O)ON=CC(F)F + [CH]1CO1 | 91.5 |
| C-H | O=C(CC1CO1)ON=C[C](F)F + hydrogen atom, [H] | 91.6 |
| C-H | O=C([CH]C1CO1)ON=CC(F)F + hydrogen atom, [H] | 92.6 |
| C-C | [CH]=NOC(=O)CC1CO1 + F[CH]F | 97.1 |
| C-H | O=C(C[C]1CO1)ON=CC(F)F + hydrogen atom, [H] | 103.0 |
| C-H | O=C(CC1[CH]O1)ON=CC(F)F + hydrogen atom, [H] | 104.1 |
| C-F | O=C(CC1CO1)ON=C[CH]F + fluorine atom, [F] | 105.4 |
| C-H | O=C(CC1CO1)ON=[C]C(F)F + hydrogen atom, [H] | 107.2 |

**O=C(CCCl)ON=COc1ccccc1**

| bond | radicals formed | enthalpy of homolysis (kcal/mol) |
| --- | --- | --- |
| N-O | [O]C(=O)CCCl + [N]=COc1ccccc1 | 53.6 |
| C-O | [CH]=NOC(=O)CCCl + phenoxy radical, [O]c1ccccc1 | 75.9 |
| C-O | O=[C]CCCl + [O]N=COc1ccccc1 | 77.4 |
| C-O | [O]C=NOC(=O)CCCl + phenyl radical, [c]1ccccc1 | 80.5 |
| C-Cl | [CH2]CC(=O)ON=COc1ccccc1 + chlorine atom, [Cl] | 84.1 |
| C-C | [CH2]C(=O)ON=COc1ccccc1 + [CH2]Cl | 85.0 |
| C-C | O=[C]ON=COc1ccccc1 + [CH2]CCl | 90.8 |
| C-H | O=C([CH]CCl)ON=COc1ccccc1 + hydrogen atom, [H] | 95.9 |
| C-H | O=C(C[CH]Cl)ON=COc1ccccc1 + hydrogen atom, [H] | 98.2 |
| C-H | O=C(CCCl)ON=[C]Oc1ccccc1 + hydrogen atom, [H] | 107.9 |
| C-H | O=C(CCCl)ON=COc1[c]cccc1 + hydrogen atom, [H] | 113.1 |
| C-H | O=C(CCCl)ON=COc1c[c]ccc1 + hydrogen atom, [H] | 113.2 |
| C-H | O=C(CCCl)ON=COc1cc[c]cc1 + hydrogen atom, [H] | 113.6 |